Conformers (calculated, isolated molecules, atoms numbered as in the SMILES, hydrogens last, from a machine-learned potential, ±0.4 kJ/mol):

**FC/C=C\CC(F)F**

| conformer | shape | relative energy (kJ/mol) |
| --- | --- | --- |
| 1 | F1-C2-C3-C4 -133°; C3-C4-C5-C6 -86°; C4-C5-C6-F7 67° | 0.0 |
| 2 | F1-C2-C3-C4 -121°; C3-C4-C5-C6 121°; C4-C5-C6-F7 179° | 1.3 |
| 3 | F1-C2-C3-C4 -123°; C3-C4-C5-C6 -113°; C4-C5-C6-F7 -61° | 1.8 |
| 4 | F1-C2-C3-C4 -27°; C3-C4-C5-C6 94°; C4-C5-C6-F7 177° | 1.9 |
| 5 | F1-C2-C3-C4 140°; C3-C4-C5-C6 -105°; C4-C5-C6-F7 -174° | 4.4 |

15
FC/C=C\CC(F)F conformer 1, 0.0 kJ/mol
F -0.1337 -3.1738 0.1504
C 0.0955 -1.9002 -0.3613
C 0.8178 -1.0891 0.6575
C 0.5128 0.1562 1.0273
C -0.6242 0.9741 0.4872
C -0.2447 1.7145 -0.7710
F -0.0112 0.8285 -1.7787
F -1.2763 2.5026 -1.1715
H -0.8647 -1.4736 -0.6399
H 0.6982 -2.0174 -1.2620
H 1.6710 -1.5795 1.1097
H 1.1483 0.6391 1.7591
H -0.9376 1.7170 1.2190
H -1.4913 0.3600 0.2452
H 0.6402 2.3416 -0.6707

15
FC/C=C\CC(F)F conformer 2, 1.3 kJ/mol
F 2.0959 0.2034 -2.2263
C 1.1352 0.9837 -1.5882
C 1.2948 0.8511 -0.1135
C 0.3759 0.4160 0.7517
C -1.0085 -0.0608 0.4366
C -1.2120 -1.4837 0.8934
F -2.4842 -1.8746 0.6212
F -1.0500 -1.5687 2.2416
H 1.3006 2.0129 -1.9067
H 0.1609 0.6568 -1.9419
H 2.2632 1.1480 0.2696
H 0.6428 0.3886 1.8010
H -1.2315 -0.0213 -0.6268
H -1.7514 0.5457 0.9577
H -0.5317 -2.1972 0.4307

15
FC/C=C\CC(F)F conformer 3, 1.8 kJ/mol
F -1.1858 -0.6475 2.9891
C -1.0586 -0.8999 1.6266
C 0.3790 -0.8238 1.2453
C 0.9168 -0.0293 0.3166
C 0.1985 0.9612 -0.5474
C 0.2106 0.5450 -1.9967
F 1.4910 0.4623 -2.4482
F -0.4166 1.4844 -2.7516
H -1.6771 -0.1767 1.1010
H -1.4560 -1.8998 1.4520
H 1.0317 -1.4881 1.7985
H 1.9836 -0.1021 0.1451
H -0.8390 1.0963 -0.2511
H 0.6920 1.9329 -0.4951
H -0.2698 -0.4148 -2.1839

15
FC/C=C\CC(F)F conformer 4, 1.9 kJ/mol
F 0.3374 0.3970 -1.8905
C 1.3110 1.0986 -1.1896
C 1.3458 0.7231 0.2563
C 0.3442 0.2487 0.9994
C -1.0659 -0.0138 0.5562
C -1.2546 -1.4479 0.1318
F -2.5567 -1.6654 -0.1925
F -0.9632 -2.2836 1.1680
H 2.2685 0.8729 -1.6570
H 1.1028 2.1614 -1.3238
H 2.3101 0.8643 0.7294
H 0.5676 -0.0019 2.0280
H -1.3541 0.6161 -0.2803
H -1.7544 0.1655 1.3819
H -0.6383 -1.7350 -0.7172

**Nc1c[nH]c(=O)nc1N**

| conformer | shape | relative energy (kJ/mol) |
| --- | --- | --- |
| 1 | H10-N1-C2-C3 104°; N7-C8-N9-H14 160° | 0.0 |
| 2 | H10-N1-C2-C3 -123°; N7-C8-N9-H14 -11° | 6.7 |

15
Nc1c[nH]c(=O)nc1N conformer 1, 0.0 kJ/mol
N -0.0523 -1.5084 1.4590
C -0.0791 -0.3589 0.6244
C -0.2432 0.9148 1.0406
N -0.1731 1.9347 0.1431
C 0.0140 1.7492 -1.2343
O 0.0111 2.7183 -1.9653
N 0.2054 0.4542 -1.6550
C 0.1714 -0.5244 -0.7886
N 0.3475 -1.7927 -1.2340
H -0.9178 -2.0302 1.4055
H 0.1128 -1.2668 2.4248
H -0.4232 1.1799 2.0724
H -0.2893 2.8898 0.4345
H 0.6260 -2.4771 -0.5527
H 0.6898 -1.8825 -2.1742

15
Nc1c[nH]c(=O)nc1N conformer 2, 6.7 kJ/mol
N 1.4897 1.4336 -0.5463
C 0.4384 0.6191 -0.0400
C -0.2927 1.0346 1.0188
N -1.2917 0.2629 1.5047
C -1.6421 -0.9876 0.9653
O -2.5517 -1.6102 1.4717
N -0.9063 -1.4129 -0.1131
C 0.0597 -0.6642 -0.5832
N 0.7209 -1.1179 -1.6780
H 1.3710 1.6612 -1.5233
H 2.4047 1.0283 -0.4102
H -0.1037 1.9813 1.5018
H -1.8419 0.5594 2.2925
H 0.5387 -2.0696 -1.9421
H 1.6070 -0.7180 -1.9186

**CC(=O)C[C@H](Br)CCCl**

| conformer | shape | relative energy (kJ/mol) |
| --- | --- | --- |
| 1 | C1-C2-C4-C5 -165°; C2-C4-C5-Br6 -173°; C4-C5-C7-C8 57°; C5-C7-C8-Cl9 -80° | 0.0 |
| 2 | C1-C2-C4-C5 -176°; C2-C4-C5-Br6 -168°; C4-C5-C7-C8 -179°; C5-C7-C8-Cl9 61° | 0.0 |
| 3 | C1-C2-C4-C5 143°; C2-C4-C5-Br6 -67°; C4-C5-C7-C8 -177°; C5-C7-C8-Cl9 63° | 0.2 |
| 4 | C1-C2-C4-C5 -174°; C2-C4-C5-Br6 -165°; C4-C5-C7-C8 -173°; C5-C7-C8-Cl9 180° | 0.9 |
| 5 | C1-C2-C4-C5 -114°; C2-C4-C5-Br6 65°; C4-C5-C7-C8 -54°; C5-C7-C8-Cl9 -56° | 0.9 |

19
CC(=O)C[C@H](Br)CCCl conformer 1, 0.0 kJ/mol
C -0.7047 -1.8306 -1.9006
C -1.0217 -0.6540 -1.0217
O -2.0546 -0.5698 -0.3937
C 0.0234 0.4448 -0.9813
C -0.1841 1.4000 0.1778
Br 1.1007 2.8748 -0.0199
C -0.0646 0.8135 1.5768
C 1.2412 0.1220 1.9138
Cl 1.3214 -1.5543 1.2722
H -0.3905 -1.4949 -2.8892
H 0.1305 -2.3774 -1.4618
H -1.5699 -2.4807 -1.9797
H 1.0198 0.0050 -0.9659
H -0.0573 0.9946 -1.9228
H -1.1521 1.8825 0.0873
H -0.1959 1.6298 2.2887
H -0.8955 0.1212 1.7187
H 2.1010 0.6513 1.5129
H 1.3530 0.0221 2.9882

19
CC(=O)C[C@H](Br)CCCl conformer 2, 0.0 kJ/mol
C -1.8078 2.4281 0.6797
C -1.1278 1.3041 -0.0567
O -0.8246 1.3883 -1.2257
C -0.8655 0.0491 0.7557
C -0.0926 -1.0096 -0.0047
Br -0.1934 -2.6773 1.0281
C 1.3579 -0.6353 -0.2361
C 2.1666 -1.6564 -1.0066
Cl 1.4980 -1.9218 -2.6430
H -2.7322 2.0738 1.1358
H -1.1647 2.7811 1.4864
H -2.0185 3.2433 -0.0051
H -1.8370 -0.3418 1.0661
H -0.3438 0.3206 1.6772
H -0.5812 -1.2419 -0.9461
H 1.3629 0.3099 -0.7812
H 1.8464 -0.4774 0.7295
H 3.1878 -1.3142 -1.1417
H 2.1695 -2.6226 -0.5118

19
CC(=O)C[C@H](Br)CCCl conformer 3, 0.2 kJ/mol
C -2.7581 -0.0590 1.7399
C -1.9991 0.0892 0.4528
O -2.5101 -0.0756 -0.6308
C -0.5337 0.4841 0.5656
C 0.3326 -0.2058 -0.4646
Br 0.3547 -2.1269 -0.0510
C 1.7503 0.3285 -0.4854
C 2.6438 -0.2783 -1.5450
Cl 2.0386 0.0849 -3.1873
H -2.3450 -0.9034 2.2941
H -2.6264 0.8287 2.3597
H -3.8113 -0.2265 1.5394
H -0.4894 1.5645 0.3878
H -0.1563 0.3029 1.5723
H -0.1328 -0.1522 -1.4445
H 1.6930 1.4084 -0.6463
H 2.2149 0.1635 0.4899
H 3.6467 0.1327 -1.4871
H 2.6878 -1.3597 -1.4592

19
CC(=O)C[C@H](Br)CCCl conformer 4, 0.9 kJ/mol
C 1.5373 -1.0466 -2.4667
C 0.5078 -0.9129 -1.3777
O 0.0530 -1.8721 -0.7947
C 0.0500 0.5009 -1.0676
C -0.8664 0.5653 0.1368
Br -1.7466 2.3204 0.1420
C -0.1301 0.3549 1.4472
C -1.0645 0.2541 2.6331
Cl -0.1355 -0.0048 4.1352
H 1.1888 -0.5533 -3.3741
H 2.4583 -0.5484 -2.1629
H 1.7339 -2.0954 -2.6643
H 0.9214 1.1443 -0.9246
H -0.4602 0.8763 -1.9576
H -1.6791 -0.1475 0.0268
H 0.4327 -0.5760 1.3636
H 0.5797 1.1685 1.6025
H -1.6405 1.1633 2.7714
H -1.7400 -0.5913 2.5317

**CC(=O)NC(=O)CN**

| conformer | shape | relative energy (kJ/mol) |
| --- | --- | --- |
| 1 | C1-C2-N4-C5 1°; C2-N4-C5-O6 0°; N4-C5-C7-N8 -16°; C5-C7-N8-H15 -88°; hydrogen bond N4-H···N8 2.14 Å | 0.0 |
| 2 | C1-C2-N4-C5 0°; C2-N4-C5-O6 1°; N4-C5-C7-N8 -177°; C5-C7-N8-H15 59° | 7.2 |
| 3 | C1-C2-N4-C5 -180°; C2-N4-C5-O6 -180°; N4-C5-C7-N8 180°; C5-C7-N8-H15 56° | 8.1 |

16
CC(=O)NC(=O)CN conformer 1, 0.0 kJ/mol
C 0.9733 2.0364 -1.3445
C 1.3771 0.6250 -1.0499
O 2.3771 0.1080 -1.4937
N 0.5526 -0.1385 -0.2170
C -0.6261 0.2010 0.3991
O -1.1751 1.2790 0.3266
C -1.2121 -0.9166 1.2539
N -0.6364 -2.2249 0.9718
H 0.8895 2.6076 -0.4230
H -0.0089 2.0609 -1.8105
H 1.7242 2.4648 -1.9993
H 0.8621 -1.0884 -0.0516
H -2.2945 -0.8542 1.1357
H -0.9882 -0.6456 2.2856
H -1.1398 -2.6939 0.2323
H -0.6746 -2.8206 1.7846

16
CC(=O)NC(=O)CN conformer 2, 7.2 kJ/mol
C 0.9959 2.1241 1.0047
C 0.2816 1.9769 -0.3022
O 0.0823 2.8915 -1.0680
N -0.1841 0.7051 -0.6627
C -0.0997 -0.4975 0.0145
O 0.4128 -0.6319 1.1017
C -0.7176 -1.6614 -0.7552
N -0.7169 -2.9217 -0.0543
H 0.3518 1.8149 1.8243
H 1.2840 3.1643 1.1090
H 1.8668 1.4740 1.0367
H -0.6440 0.7039 -1.5608
H -0.1714 -1.7667 -1.6952
H -1.7413 -1.3922 -1.0225
H -1.2291 -2.8275 0.8129
H 0.2289 -3.1558 0.2169

16
CC(=O)NC(=O)CN conformer 3, 8.1 kJ/mol
C -1.5031 0.5161 -2.3600
C -0.4310 0.1278 -1.3744
O 0.6527 -0.2969 -1.7010
N -0.8113 0.3067 -0.0525
C -0.0946 0.0617 1.1224
O -0.6346 0.2949 2.1802
C 1.3183 -0.4850 1.0202
N 1.9587 -0.6866 2.2997
H -2.4081 -0.0642 -2.1844
H -1.1381 0.3284 -3.3631
H -1.7519 1.5711 -2.2523
H -1.7372 0.6641 0.1263
H 1.9078 0.1906 0.4025
H 1.2853 -1.4190 0.4607
H 1.3920 -1.2990 2.8716
H 1.9952 0.1893 2.8042